# Conformers (calculated, isolated molecules, atoms numbered as in the SMILES, hydrogens last, from a machine-learned potential, ±0.4 kJ/mol)

## NCC[C@H](Cl)CCO

conformer,shape,relative energy (kJ/mol)
1,H9-N1-C2-C3 -166°; N1-C2-C3-C4 90°; C2-C3-C4-Cl5 67°; C3-C4-C6-C7 -69°; C4-C6-C7-O8 66°; hydrogen bond O8-H···N1 1.93 Å,0.00
2,H9-N1-C2-C3 81°; N1-C2-C3-C4 -53°; C2-C3-C4-Cl5 -57°; C3-C4-C6-C7 176°; C4-C6-C7-O8 52°,3.44
3,H9-N1-C2-C3 60°; N1-C2-C3-C4 175°; C2-C3-C4-Cl5 -171°; C3-C4-C6-C7 -175°; C4-C6-C7-O8 61°,9.09
4,H9-N1-C2-C3 175°; N1-C2-C3-C4 92°; C2-C3-C4-Cl5 -60°; C3-C4-C6-C7 -174°; C4-C6-C7-O8 61°,9.21
5,H9-N1-C2-C3 69°; N1-C2-C3-C4 -56°; C2-C3-C4-Cl5 -57°; C3-C4-C6-C7 -65°; C4-C6-C7-O8 -56°,9.82

## NCC[C@H](F)Cl

conformer,shape,relative energy (kJ/mol)
1,H7-N1-C2-C3 -73°; N1-C2-C3-C4 -64°; C2-C3-C4-F5 -65°,0.00
2,H7-N1-C2-C3 -85°; N1-C2-C3-C4 53°; C2-C3-C4-F5 179°,2.55
3,H7-N1-C2-C3 -159°; N1-C2-C3-C4 -56°; C2-C3-C4-F5 -57°,3.56
4,H7-N1-C2-C3 -69°; N1-C2-C3-C4 176°; C2-C3-C4-F5 -175°,5.82
5,H7-N1-C2-C3 -174°; N1-C2-C3-C4 -180°; C2-C3-C4-F5 -62°,5.84

## NCCC[C@H](Cl)C(N)=O

conformer,shape,relative energy (kJ/mol)
1,H10-N1-C2-C3 -180°; N1-C2-C3-C4 72°; C2-C3-C4-C5 -67°; C3-C4-C5-Cl6 -63°; C4-C5-C7-N8 118°,0.00
2,H10-N1-C2-C3 -179°; N1-C2-C3-C4 -60°; C2-C3-C4-C5 178°; C3-C4-C5-Cl6 66°; C4-C5-C7-N8 121°,0.26
3,H10-N1-C2-C3 64°; N1-C2-C3-C4 177°; C2-C3-C4-C5 63°; C3-C4-C5-Cl6 180°; C4-C5-C7-N8 87°,3.91
4,H10-N1-C2-C3 -57°; N1-C2-C3-C4 179°; C2-C3-C4-C5 178°; C3-C4-C5-Cl6 -175°; C4-C5-C7-N8 86°,4.08
5,H10-N1-C2-C3 -180°; N1-C2-C3-C4 -178°; C2-C3-C4-C5 -179°; C3-C4-C5-Cl6 -173°; C4-C5-C7-N8 86°,4.98

## NCCC[C@H](Cl)Oc1ccccc1

conformer,shape,relative energy (kJ/mol)
1,H14-N1-C2-C3 -72°; N1-C2-C3-C4 -65°; C2-C3-C4-C5 175°; C3-C4-C5-Cl6 -177°; C4-C5-O7-C8 -162°,0.00
2,H14-N1-C2-C3 -165°; N1-C2-C3-C4 -56°; C2-C3-C4-C5 -61°; C3-C4-C5-Cl6 -163°; C4-C5-O7-C8 -159°,0.64
3,H14-N1-C2-C3 -59°; N1-C2-C3-C4 179°; C2-C3-C4-C5 179°; C3-C4-C5-Cl6 -177°; C4-C5-O7-C8 -162°,1.48
4,H14-N1-C2-C3 -76°; N1-C2-C3-C4 62°; C2-C3-C4-C5 -179°; C3-C4-C5-Cl6 -65°; C4-C5-O7-C8 -162°,2.23
5,H14-N1-C2-C3 62°; N1-C2-C3-C4 -65°; C2-C3-C4-C5 180°; C3-C4-C5-Cl6 -175°; C4-C5-O7-C8 -161°,2.46

## NCCC[C@H](Cl)[N+](=O)[O-]

conformer,shape,relative energy (kJ/mol)
1,H10-N1-C2-C3 180°; N1-C2-C3-C4 -61°; C2-C3-C4-C5 76°; C3-C4-C5-Cl6 176°; C4-C5-N7-O8 -111°,0.00
2,H10-N1-C2-C3 67°; N1-C2-C3-C4 50°; C2-C3-C4-C5 54°; C3-C4-C5-Cl6 177°; C4-C5-N7-O8 -116°,1.82

## Nc1ccc([C@H](Cl)CC[C@H]2CO2)cc1

conformer,shape,relative energy (kJ/mol)
1,H15-N1-C2-C3 -27°; C4-C5-C6-Cl7 60°; C5-C6-C8-C9 -172°; C6-C8-C9-C10 70°; C8-C9-C10-C11 -145°,0.00
2,H15-N1-C2-C3 -27°; C4-C5-C6-Cl7 68°; C5-C6-C8-C9 -61°; C6-C8-C9-C10 180°; C8-C9-C10-C11 -142°,0.00
3,H15-N1-C2-C3 26°; C4-C5-C6-Cl7 -121°; C5-C6-C8-C9 -175°; C6-C8-C9-C10 176°; C8-C9-C10-C11 -142°,0.09
4,H15-N1-C2-C3 26°; C4-C5-C6-Cl7 -106°; C5-C6-C8-C9 -60°; C6-C8-C9-C10 -61°; C8-C9-C10-C11 104°,0.33
5,H15-N1-C2-C3 -157°; C4-C5-C6-Cl7 62°; C5-C6-C8-C9 -63°; C6-C8-C9-C10 179°; C8-C9-C10-C11 92°,1.64